**Computed reaction enthalpies from bond strengths (gas phase, 298.15 K, bond dissociation enthalpies in kcal/mol, from a machine-learned potential, ±0.6 kcal/mol)**

O=C=C(Cc1ccc([N+](=O)[O-])cc1)[N+](=O)[O-] + [H][H] (hydrogen) → CC(=C=O)[N+](=O)[O-] + O=[N+]([O-])c1ccccc1 (nitrobenzene): ΔH -8.8 kcal/mol
  broken: C-C in O=C=C(Cc1ccc([N+](=O)[O-])cc1)[N+](=O)[O-] 93.8, H-H in [H][H] (hydrogen) 104.1
  formed: C-H in CC(=C=O)[N+](=O)[O-] 93.3, C-H in O=[N+]([O-])c1ccccc1 (nitrobenzene) 113.4